# Computed conformers (gas phase, atoms numbered as in the SMILES, hydrogens last, machine-learned potential, ±0.4 kJ/mol)

## C=CC(=C)CO/C=C/c1cccs1

| conformer | shape | energy above the lowest (kJ/mol) |
| --- | --- | --- |
| 1 | C1-C2-C3-C4 180°; C2-C3-C5-O6 -180°; C3-C5-O6-C7 -180°; C5-O6-C7-C8 0°; C7-C8-C9-C10 -180° | 0.0 |
| 2 | C1-C2-C3-C4 -179°; C2-C3-C5-O6 68°; C3-C5-O6-C7 -179°; C5-O6-C7-C8 1°; C7-C8-C9-C10 -179° | 1.4 |
| 3 | C1-C2-C3-C4 -175°; C2-C3-C5-O6 54°; C3-C5-O6-C7 75°; C5-O6-C7-C8 0°; C7-C8-C9-C10 -179° | 3.9 |
| 4 | C1-C2-C3-C4 180°; C2-C3-C5-O6 61°; C3-C5-O6-C7 65°; C5-O6-C7-C8 180°; C7-C8-C9-C10 176° | 4.3 |
| 5 | C1-C2-C3-C4 179°; C2-C3-C5-O6 -68°; C3-C5-O6-C7 178°; C5-O6-C7-C8 0°; C7-C8-C9-C10 -1° | 5.7 |

## C=CC(=C)CO/C=C\c1cccs1

| conformer | shape | energy above the lowest (kJ/mol) |
| --- | --- | --- |
| 1 | C1-C2-C3-C4 179°; C2-C3-C5-O6 -177°; C3-C5-O6-C7 79°; C5-O6-C7-C8 -165°; C7-C8-C9-C10 -4° | 0.0 |
| 2 | C1-C2-C3-C4 179°; C2-C3-C5-O6 60°; C3-C5-O6-C7 65°; C5-O6-C7-C8 -175°; C7-C8-C9-C10 -3° | 1.4 |
| 3 | C1-C2-C3-C4 179°; C2-C3-C5-O6 65°; C3-C5-O6-C7 -178°; C5-O6-C7-C8 170°; C7-C8-C9-C10 1° | 3.0 |
| 4 | C1-C2-C3-C4 -179°; C2-C3-C5-O6 176°; C3-C5-O6-C7 168°; C5-O6-C7-C8 165°; C7-C8-C9-C10 0° | 3.8 |